# Conformers, computed (gas phase, atoms numbered as in the SMILES, hydrogens last, from a machine-learned potential, ±0.1 kcal/mol)

## C=CCCC[C@H](Cl)Br

conformer: shape, ΔE (kcal/mol)
1: C1-C2-C3-C4 -122°; C2-C3-C4-C5 56°; C3-C4-C5-C6 55°; C4-C5-C6-Cl7 -178°, 0.00
2: C1-C2-C3-C4 -118°; C2-C3-C4-C5 66°; C3-C4-C5-C6 -179°; C4-C5-C6-Cl7 -64°, 0.33
3: C1-C2-C3-C4 119°; C2-C3-C4-C5 -65°; C3-C4-C5-C6 -175°; C4-C5-C6-Cl7 -63°, 0.39
4: C1-C2-C3-C4 -118°; C2-C3-C4-C5 -179°; C3-C4-C5-C6 -177°; C4-C5-C6-Cl7 -65°, 0.49
5: C1-C2-C3-C4 -118°; C2-C3-C4-C5 -173°; C3-C4-C5-C6 -59°; C4-C5-C6-Cl7 -60°, 0.71

## C=CCCC[C@H](Cl)C#CC

1: C1-C2-C3-C4 123°; C2-C3-C4-C5 -58°; C3-C4-C5-C6 -55°; C4-C5-C6-Cl7 -57°, 0.00
2: C1-C2-C3-C4 -122°; C2-C3-C4-C5 57°; C3-C4-C5-C6 57°; C4-C5-C6-Cl7 180°, 0.03
3: C1-C2-C3-C4 -119°; C2-C3-C4-C5 66°; C3-C4-C5-C6 178°; C4-C5-C6-Cl7 -175°, 0.24
4: C1-C2-C3-C4 -120°; C2-C3-C4-C5 63°; C3-C4-C5-C6 175°; C4-C5-C6-Cl7 65°, 0.28
5: C1-C2-C3-C4 -118°; C2-C3-C4-C5 -177°; C3-C4-C5-C6 -180°; C4-C5-C6-Cl7 -174°, 0.28

## C=CCCC[C@H](Cl)S(C)(=O)=O

1: C1-C2-C3-C4 123°; C2-C3-C4-C5 -56°; C3-C4-C5-C6 -55°; C4-C5-C6-Cl7 -59°; C5-C6-S8-C9 178°, 0.00
2: C1-C2-C3-C4 -119°; C2-C3-C4-C5 66°; C3-C4-C5-C6 -178°; C4-C5-C6-Cl7 -65°; C5-C6-S8-C9 177°, 0.27
3: C1-C2-C3-C4 1°; C2-C3-C4-C5 179°; C3-C4-C5-C6 -177°; C4-C5-C6-Cl7 -66°; C5-C6-S8-C9 178°, 0.58
4: C1-C2-C3-C4 122°; C2-C3-C4-C5 -56°; C3-C4-C5-C6 -55°; C4-C5-C6-Cl7 -59°; C5-C6-S8-C9 68°, 0.67
5: C1-C2-C3-C4 -2°; C2-C3-C4-C5 -175°; C3-C4-C5-C6 -61°; C4-C5-C6-Cl7 -62°; C5-C6-S8-C9 177°, 0.87

## C=CCCC[C@H](Cl)[S@](C)=O

1: C1-C2-C3-C4 121°; C2-C3-C4-C5 -56°; C3-C4-C5-C6 -56°; C4-C5-C6-Cl7 -64°; C5-C6-S8-C9 58°, 0.00
2: C1-C2-C3-C4 118°; C2-C3-C4-C5 -176°; C3-C4-C5-C6 -61°; C4-C5-C6-Cl7 -68°; C5-C6-S8-C9 58°, 0.32
3: C1-C2-C3-C4 -115°; C2-C3-C4-C5 -55°; C3-C4-C5-C6 -57°; C4-C5-C6-Cl7 -70°; C5-C6-S8-C9 56°, 0.33
4: C1-C2-C3-C4 -2°; C2-C3-C4-C5 -175°; C3-C4-C5-C6 -63°; C4-C5-C6-Cl7 -68°; C5-C6-S8-C9 57°, 0.60
5: C1-C2-C3-C4 -123°; C2-C3-C4-C5 55°; C3-C4-C5-C6 55°; C4-C5-C6-Cl7 -179°; C5-C6-S8-C9 48°, 0.65

## CC#C[C@H](Cl)CC[C@H]1CO1

1: C3-C4-C6-C7 -173°; C4-C6-C7-C8 69°; C6-C7-C8-C9 -145°, 0.00
2: C3-C4-C6-C7 -176°; C4-C6-C7-C8 175°; C6-C7-C8-C9 -142°, 0.04
3: C3-C4-C6-C7 59°; C4-C6-C7-C8 -176°; C6-C7-C8-C9 -141°, 0.15
4: C3-C4-C6-C7 -60°; C4-C6-C7-C8 -62°; C6-C7-C8-C9 97°, 0.17
5: C3-C4-C6-C7 -63°; C4-C6-C7-C8 179°; C6-C7-C8-C9 -144°, 0.37

## CC#C[C@H](Cl)CC[C@@H]1CO1

1: C3-C4-C6-C7 58°; C4-C6-C7-C8 -178°; C6-C7-C8-C9 142°, 0.00
2: C3-C4-C6-C7 58°; C4-C6-C7-C8 -177°; C6-C7-C8-C9 142°, 0.01
3: C3-C4-C6-C7 -64°; C4-C6-C7-C8 -69°; C6-C7-C8-C9 145°, 0.04
4: C3-C4-C6-C7 180°; C4-C6-C7-C8 54°; C6-C7-C8-C9 132°, 0.27
5: C3-C4-C6-C7 -61°; C4-C6-C7-C8 -177°; C6-C7-C8-C9 144°, 0.28